# Proton affinities, computed (isolated molecules, 298.15 K, from a machine-learned potential, ±0.5 kcal/mol)

## CCN1CCOC(Cl)C1

ion formed	atom	proton affinity (kcal/mol)
CC[NH+]1CCOC(Cl)C1	N	226.0
CCN1CC[OH+]C(Cl)C1	O	189.1

## CCN1CCOC(N(C)C)C1

ion formed	atom	proton affinity (kcal/mol)
CCN1CCOC([NH+](C)C)C1	N	233.7
CC[NH+]1CCOC(N(C)C)C1	N	232.9

## CCN1CCOC(NC(C)=O)C1

ion formed	atom	proton affinity (kcal/mol)
CC[NH+]1CCOC(NC(C)=O)C1	N	238.9
CCN1CCOC(NC(C)=[OH+])C1	O	219.9